**Reaction thermochemistry (calculated, isolated molecules, 298.15 K, ±0.6 kcal/mol)**

reaction                                      type                                  heat of reaction (kcal/mol)  Gibbs energy of reaction (kcal/mol)
C#CCNC(=O)CF + C -> C#C + CCNC(=O)CF          exchange of groups with methane       3.6                          3.8
C#CCNC(=O)CF + [H][H] -> C=CCNC(=O)CF         hydrogenation of the C#C bond to C=C  -42.5                        -33.5
C#CCNC(=O)CF + ClCl -> C#CCNC(=O)C(F)Cl + Cl  chlorination of a saturated carbon    -26.8                        -26.1
C#CCNC(=O)CF + C -> C#CCNC(C)=O + CF          exchange of groups with methane       4.2                          2.2